Electron affinities of radicals (computed, isolated molecules, 298.15 K, machine-learned potential, ±0.02 eV):

radical,anion,electron affinity (eV)
FC(F)(F)c1ccnc([S])n1,FC(F)(F)c1ccnc([S-])n1,3.155